# Electron affinities of radicals (calculated, gas phase, 298.15 K, machine-learned potential, ±2 kJ/mol)

radical: anion, electron affinity (kJ/mol)
CN=C(C[CH]C(=O)O)C(C)C: CN=C(C[CH-]C(=O)O)C(C)C, 197
CN=C(CCC([O])=O)C(C)C: CN=C(CCC(=O)[O-])C(C)C, 341